Relaxed molecules: calculated positions (Å); atoms in the order of the SMILES, hydrogens last

# COCCN=C=N

Double bonds: N5=C6, C6=N7

Angles: C1–O2–C3 112°, O2–C3–C4 108°, C3–C4–N5 111°, C4–N5–C6 124°, N5–C6–N7 170°

Positions:
C1 -1.184 -0.952 -1.562
O2 -0.557 -0.608 -0.348
C3 0.831 -0.438 -0.506
C4 1.403 0.007 0.819
N5 0.923 1.333 1.172
C6 -0.161 1.559 1.678
N7 -1.146 1.903 2.325
H8 -0.794 -1.896 -1.954
H9 -1.040 -0.171 -2.315
H10 -2.245 -1.062 -1.359
H11 1.300 -1.382 -0.810
H12 1.037 0.315 -1.274
H13 1.140 -0.720 1.588
H14 2.488 0.053 0.741
H15 -1.997 2.059 1.804

# NC[C@@H](C=O)C[SiH3]

Double bond: C4=O5

Angles: N1–C2–C3 109°, C2–C3–C4 111°, C2–C3–C6 113°, C4–C3–C6 110°, C3–C4–O5 125°, C3–C6–Si7 119°

C3 [C@@H]: H12, C4, C6 clockwise seen from C2

Positions:
N1 -0.614 1.169 -1.061
C2 0.811 1.056 -0.766
C3 0.996 0.164 0.451
C4 0.377 0.777 1.683
O5 -0.110 1.881 1.733
C6 0.452 -1.256 0.247
Si7 -1.338 -1.474 -0.317
H8 -1.036 1.844 -0.437
H9 -0.766 1.485 -2.008
H10 1.304 0.586 -1.618
H11 1.296 2.021 -0.591
H12 2.067 0.093 0.681
H13 0.395 0.136 2.583
H14 0.549 -1.816 1.182
H15 1.088 -1.781 -0.471
H16 -1.656 -2.880 0.046
H17 -2.280 -0.626 0.435
H18 -1.538 -1.379 -1.772

# C=C[C@@H](O)/C=C\c1ccc(Cl)cc1

Double bonds: C1=C2, C5=C6
Aromatic bonds: C7:C8, C7:C13, C8:C9, C9:C10, C10:C12, C12:C13

Angles: C1–C2–C3 125°, C2–C3–O4 106°, C2–C3–C5 114°, O4–C3–C5 110°, C3–C5–C6 127°, C5–C6–C7 128°, C6–C7–C8 119°, C6–C7–C13 123°, C8–C7–C13 118°, C7–C8–C9 121°, C8–C9–C10 119°, C9–C10–Cl11 119°, C9–C10–C12 121°, Cl11–C10–C12 120°, C10–C12–C13 119°, C7–C13–C12 121°

C3 [C@@H]: H17, O4, C5 clockwise seen from C2
C5=C6 Z: C3 and C7 on the same side

Positions:
C1 0.202 -1.950 2.518
C2 1.363 -1.564 1.994
C3 1.594 -1.248 0.545
O4 2.868 -1.809 0.221
C5 0.549 -1.807 -0.374
C6 -0.411 -1.134 -1.020
C7 -0.724 0.300 -0.920
C8 -1.160 0.978 -2.062
C9 -1.455 2.333 -2.030
C10 -1.328 3.021 -0.830
Cl11 -1.698 4.711 -0.775
C12 -0.927 2.370 0.328
C13 -0.632 1.013 0.279
H14 -0.677 -2.089 1.903
H15 0.107 -2.138 3.577
H16 2.238 -1.437 2.621
H17 1.643 -0.159 0.431
H18 3.085 -1.541 -0.675
H19 0.647 -2.872 -0.549
H20 -1.023 -1.691 -1.722
H21 -1.260 0.436 -2.994
H22 -1.782 2.853 -2.918
H23 -0.861 2.918 1.256
H24 -0.358 0.502 1.192

# C=CCNC(=O)N[C@@H]1CO1

Double bonds: C1=C2, C5=O6

Angles: C1–C2–C3 123°, C2–C3–N4 113°, C3–N4–C5 119°, N4–C5–O6 124°, N4–C5–N7 114°, O6–C5–N7 122°, C5–N7–C8 122°, N7–C8–C9 119°, N7–C8–O10 116°, C9–C8–O10 59°, C8–C9–O10 59°, C8–O10–C9 61°

Positions:
C1 2.323 -0.805 2.679
C2 1.063 -0.640 2.283
C3 0.519 0.662 1.779
N4 0.003 0.566 0.422
C5 -1.257 0.065 0.236
O6 -2.041 -0.169 1.136
N7 -1.579 -0.153 -1.094
C8 -0.923 0.527 -2.142
C9 -0.798 -0.125 -3.441
O10 0.328 -0.025 -2.565
H11 2.681 -1.759 3.040
H12 3.028 0.016 2.660
H13 0.364 -1.467 2.305
H14 -0.310 0.991 2.405
H15 1.293 1.428 1.798
H16 0.674 0.360 -0.302
H17 -2.536 -0.430 -1.232
H18 -0.897 1.609 -2.081
H19 -0.737 0.478 -4.336
H20 -1.194 -1.126 -3.551